Computed conformers (gas phase, atoms numbered as in the SMILES, hydrogens last, ±0.1 kcal/mol)

**Cc1c[nH]c2cc(CN)ccc12**

conformer	shape	energy above the lowest (kcal/mol)
1	C6-C7-C8-N9 99°; C7-C8-N9-H21 59°	0.00
2	C6-C7-C8-N9 31°; C7-C8-N9-H21 -175°	0.04

**C=C[C@@H](OC(=O)CC1CC1)C(=O)OC**

conformer	shape	energy above the lowest (kcal/mol)
1	C1-C2-C3-O4 -2°; C2-C3-O4-C5 -170°; C3-O4-C5-O6 5°; O4-C5-C7-C8 175°; C5-C7-C8-C9 -155°	0.00
2	C1-C2-C3-O4 -1°; C2-C3-O4-C5 -168°; C3-O4-C5-O6 2°; O4-C5-C7-C8 -87°; C5-C7-C8-C9 83°	0.38
3	C1-C2-C3-O4 1°; C2-C3-O4-C5 -172°; C3-O4-C5-O6 3°; O4-C5-C7-C8 73°; C5-C7-C8-C9 77°	0.42
4	C1-C2-C3-O4 0°; C2-C3-O4-C5 -171°; C3-O4-C5-O6 0°; O4-C5-C7-C8 -63°; C5-C7-C8-C9 -148°	0.76
5	C1-C2-C3-O4 0°; C2-C3-O4-C5 -172°; C3-O4-C5-O6 -1°; O4-C5-C7-C8 95°; C5-C7-C8-C9 -42°	0.88

**O=S(=O)(N[C@@H]1CCC[C@@H]2CCCC[C@@H]2C1)c1nnns1**

conformer	shape	energy above the lowest (kcal/mol)
1	O1-S2-N4-C5 45°; S2-N4-C5-C6 -105°; O1-S2-C16-N17 -142°; C8 on C9 equatorial; C15 on C14 axial	0.00
2	O1-S2-N4-C5 -36°; S2-N4-C5-C6 -134°; O1-S2-C16-N17 82°; C8 on C9 equatorial; C15 on C14 axial	0.23
3	O1-S2-N4-C5 45°; S2-N4-C5-C6 -122°; O1-S2-C16-N17 -55°; C8 on C9 equatorial; C15 on C14 axial	0.25
4	O1-S2-N4-C5 177°; S2-N4-C5-C6 -143°; O1-S2-C16-N17 -87°; C8 on C9 axial; C15 on C14 equatorial	0.49
5	O1-S2-N4-C5 176°; S2-N4-C5-C6 -147°; O1-S2-C16-N17 -83°; C8 on C9 axial; C15 on C14 equatorial	0.54

**O=S(=O)(N[C@@H]1CCC[C@@H]2CCCC[C@H]2C1)c1nnns1**

conformer	shape	energy above the lowest (kcal/mol)
1	O1-S2-N4-C5 168°; S2-N4-C5-C6 -149°; O1-S2-C16-N17 66°; C8 on C9 equatorial; C15 on C14 equatorial	0.00
2	O1-S2-N4-C5 -39°; S2-N4-C5-C6 -132°; O1-S2-C16-N17 72°; C8 on C9 equatorial; C15 on C14 equatorial	0.59
3	O1-S2-N4-C5 179°; S2-N4-C5-C6 -135°; O1-S2-C16-N17 -84°; C8 on C9 equatorial; C15 on C14 equatorial	0.96
4	O1-S2-N4-C5 179°; S2-N4-C5-C6 -141°; O1-S2-C16-N17 -86°; C8 on C9 equatorial; C15 on C14 equatorial	0.97

**O=S(=O)(N[C@@H]1CCC[C@H]2CCCC[C@@H]2C1)c1nnns1**

conformer	shape	energy above the lowest (kcal/mol)
1	O1-S2-N4-C5 47°; S2-N4-C5-C6 -94°; O1-S2-C16-N17 -143°; C8 on C9 equatorial; C15 on C14 equatorial	0.00
2	O1-S2-N4-C5 -176°; S2-N4-C5-C6 -118°; O1-S2-C16-N17 77°; C8 on C9 equatorial; C15 on C14 equatorial	0.11
3	O1-S2-N4-C5 -38°; S2-N4-C5-C6 -135°; O1-S2-C16-N17 76°; C8 on C9 equatorial; C15 on C14 equatorial	0.29
4	O1-S2-N4-C5 38°; S2-N4-C5-C6 -99°; O1-S2-C16-N17 -84°; C8 on C9 equatorial; C15 on C14 equatorial	0.61
5	O1-S2-N4-C5 -173°; S2-N4-C5-C6 -136°; O1-S2-C16-N17 -133°; C8 on C9 equatorial; C15 on C14 equatorial	0.65

**CC(=O)c1cc(Cl)nc(C(=O)O)n1**

conformer	shape	energy above the lowest (kcal/mol)
1	C1-C2-C4-C5 180°; N8-C9-C10-O11 179°; C9-C10-O12-H18 0°; hydrogen bond O12-H···N8 2.01 Å	0.00
2	C1-C2-C4-C5 179°; N8-C9-C10-O11 0°; C9-C10-O12-H18 0°; hydrogen bond O12-H···N13 2.00 Å	1.12
3	C1-C2-C4-C5 -180°; N8-C9-C10-O11 179°; C9-C10-O12-H18 180°	1.88
4	C1-C2-C4-C5 -179°; N8-C9-C10-O11 -1°; C9-C10-O12-H18 -180°	2.16
5	C1-C2-C4-C5 0°; N8-C9-C10-O11 0°; C9-C10-O12-H18 0°; hydrogen bond O12-H···N13 1.99 Å	4.72